Bond lengths and angles of NC(=O)[C@@H](C=O)/C=C\c1ccco1, calculated (gas phase, atoms numbered as in the SMILES, hydrogens last):

bond: length (Å)
N1-C2: 1.355
C2=O3: 1.214
C2-C4: 1.539
C4-C5: 1.527
C5=O6: 1.207
C4-C7: 1.496
C7=C8: 1.342
C8-C9: 1.443
C9:C10: 1.364
C10:C11: 1.428
C11:C12: 1.355
C12:O13: 1.361
O13:C9: 1.369

angle: value (degrees)
N1-C2-O3: 123.6
N1-C2-C4: 114.1
O3-C2-C4: 122.2
C2-C4-C5: 111.0
C2-C4-C7: 111.2
C5-C4-C7: 112.4
C4-C5-O6: 123.4
C4-C7-C8: 125.8
C7-C8-C9: 128.2
C8-C9-C10: 131.1
C8-C9-O13: 119.3
C10-C9-O13: 109.5
C9-C10-C11: 106.7
C10-C11-C12: 106.1